Proton affinities of C#CC1CC(CO)CO1 (computed, isolated molecules, 298.15 K, from a machine-learned potential, ±0.02 eV)

ion formed: atom; proton affinity (eV)
C#CC1CC(CO)C[OH+]1: O; 8.974